Bond dissociation enthalpy by substituent, computed (isolated molecules, 298.15 K, ±0.6 kcal/mol)

{"substituent": "formyl", "molecule": "O=CCOCOCc1ccccc1", "product": "O=C[CH]OCOCc1ccccc1 + [H]", "bond_dissociation_enthalpy_kcal_per_mol": 84.1}
{"substituent": "4-pyridyl", "molecule": "c1ccc(COCOCc2ccncc2)cc1", "product": "[CH](OCOCc1ccccc1)c1ccncc1 + [H]", "bond_dissociation_enthalpy_kcal_per_mol": 84.6}
{"substituent": "4-aminophenyl", "molecule": "Nc1ccc(COCOCc2ccccc2)cc1", "product": "Nc1ccc([CH]OCOCc2ccccc2)cc1 + [H]", "bond_dissociation_enthalpy_kcal_per_mol": 85.3}
{"substituent": "acetyl", "molecule": "CC(=O)COCOCc1ccccc1", "product": "CC(=O)[CH]OCOCc1ccccc1 + [H]", "bond_dissociation_enthalpy_kcal_per_mol": 85.8}
{"substituent": "dimethylamino", "molecule": "CN(C)COCOCc1ccccc1", "product": "CN(C)[CH]OCOCc1ccccc1 + [H]", "bond_dissociation_enthalpy_kcal_per_mol": 94.2}
{"substituent": "cyclobutyl", "molecule": "c1ccc(COCOCC2CCC2)cc1", "product": "[CH](OCOCc1ccccc1)C1CCC1 + [H]", "bond_dissociation_enthalpy_kcal_per_mol": 94.6}
{"substituent": "allyl", "molecule": "C=CCCOCOCc1ccccc1", "product": "C=CC[CH]OCOCc1ccccc1 + [H]", "bond_dissociation_enthalpy_kcal_per_mol": 96.0}
{"substituent": "H", "molecule": "COCOCc1ccccc1", "product": "[CH2]OCOCc1ccccc1 + [H]", "bond_dissociation_enthalpy_kcal_per_mol": 97.0}